**Geometry and vibrations (computed, isolated molecules, Å, at the energy minimum)**

CS(=O)(=O)[C@H]1C[C@H]2O[C@@](Br)(C#CCl)C[C@@H]2[C@@H](/C=N/O)O1, C11H13BrClNO5S:

Frequencies (harmonic, cm-1): 19, 28, 40, 43, 59, 71, 75, 102, 154, 162, 185, 202, 209, 225, 256, 258, 280, 290, 295, 308, 330, 339, 356, 364, 410, 427, 463, 481, 514, 528, 542, 568, 575, 599, 668, 696, 746, 777, 834, 865, 899, 902, 945, 970, 975, 983, 987, 1041, 1050, 1082, 1086, 1119, 1121, 1146, 1165, 1177, 1181, 1207, 1218, 1250, 1266, 1272, 1289, 1312, 1314, 1340, 1349, 1354, 1371, 1385, 1386, 1413, 1437, 1457, 1462, 1465, 1498, 1501, 1706, 2296, 2975, 3011, 3020, 3049, 3066, 3072, 3091, 3135, 3136, 3149, 3169, 3188, 3838
Zero-point energy: 151.0 kcal/mol
Entropy at 298.15 K (vibrations below 60 cm^-1 counted as 60): 630.7 J/(mol K)
Rotational constants (GHz): 0.284, 0.112, 0.103

33
CS(=O)(=O)[C@H]1C[C@H]2O[C@@](Br)(C#CCl)C[C@@H]2[C@@H](/C=N/O)O1
C 0.001 -0.330 0.905
H 1.579 -2.416 -0.381
O -1.791 -0.513 -3.313
C -2.340 -1.092 4.672
S -1.084 0.729 -3.238
C -1.552 0.920 -0.577
H -2.149 1.817 -0.734
H 0.140 1.850 -1.572
C -0.397 0.894 -1.582
H 1.195 0.301 2.607
H 0.441 -1.281 2.838
H 1.729 0.646 0.053
H -2.179 0.038 -0.715
C 1.996 -1.444 -0.130
C 1.115 -0.245 -0.119
H -0.283 1.801 0.908
Br -0.404 2.058 3.933
H 4.789 -2.267 0.397
H -0.609 -1.206 0.666
H 0.912 -0.261 -3.983
N 3.220 -1.293 0.179
C -1.729 -0.399 3.900
H 0.933 1.530 -4.149
H -0.032 0.539 -5.278
Cl -3.179 -2.015 5.726
O 0.501 -0.181 -1.415
C -0.964 0.395 2.961
C 0.313 -0.298 2.394
C -0.884 0.890 0.769
C 0.346 0.622 -4.262
O 3.890 -2.514 0.167
O -1.759 1.965 -3.504
O -1.767 0.761 1.878

CS(=O)(=O)[C@H]1C[C@@H]2O[C@@](Br)(C#CCl)C[C@H]2[C@H](/C=N/O)O1, C11H13BrClNO5S:

Frequencies (harmonic, cm-1): 14, 22, 34, 56, 64, 67, 85, 98, 135, 174, 183, 215, 220, 235, 241, 258, 274, 280, 302, 318, 339, 352, 360, 386, 417, 421, 449, 480, 499, 507, 538, 551, 596, 653, 657, 707, 750, 762, 793, 868, 899, 913, 942, 958, 960, 966, 988, 998, 1032, 1068, 1073, 1103, 1120, 1143, 1154, 1164, 1192, 1218, 1231, 1239, 1273, 1281, 1290, 1300, 1327, 1346, 1350, 1362, 1377, 1378, 1409, 1436, 1445, 1460, 1460, 1463, 1492, 1494, 1708, 2293, 3023, 3049, 3052, 3059, 3063, 3070, 3081, 3114, 3144, 3165, 3176, 3181, 3839
Zero-point energy: 151.1 kcal/mol
Entropy at 298.15 K (vibrations below 60 cm^-1 counted as 60): 628.4 J/(mol K)
Rotational constants (GHz): 0.288, 0.132, 0.111

33
CS(=O)(=O)[C@H]1C[C@@H]2O[C@@](Br)(C#CCl)C[C@H]2[C@H](/C=N/O)O1
O 0.787 -0.351 -1.779
C -0.041 0.739 0.663
O 0.170 1.145 2.021
O -1.157 0.547 -3.766
C 0.564 -0.644 0.574
O 1.762 -4.460 -0.655
C 0.290 -0.010 2.804
Cl -2.292 0.120 6.224
C 0.453 1.009 -1.737
H -0.892 -1.220 -0.909
C -1.282 2.961 -2.821
H 1.125 1.491 -2.449
C -1.304 0.075 4.924
H 2.217 -4.835 0.102
H -1.016 -1.415 1.836
H 1.639 1.787 -0.131
N 1.348 -3.216 -0.180
C 0.738 -2.566 -1.087
C -0.565 0.051 3.973
C 0.058 -1.222 1.882
H -0.444 3.259 -3.445
C 0.579 1.662 -0.353
C 0.196 -1.212 -0.776
H 0.113 2.647 -0.350
H 1.653 -0.569 0.618
O -2.214 0.891 -1.546
H -1.118 0.676 0.492
H 0.577 -2.107 2.228
H 0.601 -2.968 -2.087
Br 2.173 -0.097 3.486
H -2.216 3.097 -3.363
S -1.193 1.223 -2.505
H -1.309 3.513 -1.887

N#C/C=C\c1nc(F)c(S)n1C(F)(F)F, C7H3F4N3S:

Frequencies (harmonic, cm-1): 11, 39, 56, 96, 135, 168, 180, 190, 218, 228, 299, 325, 340, 351, 360, 445, 510, 534, 550, 612, 619, 634, 689, 715, 765, 776, 797, 868, 970, 976, 983, 1062, 1151, 1229, 1240, 1252, 1259, 1350, 1379, 1412, 1459, 1536, 1628, 1661, 2273, 2671, 3200, 3263
Zero-point energy: 62.1 kcal/mol
Entropy at 298.15 K (vibrations below 60 cm^-1 counted as 60): 492.0 J/(mol K)
Rotational constants (GHz): 0.761, 0.430, 0.293

18
N#C/C=C\c1nc(F)c(S)n1C(F)(F)F
H -2.191 -2.323 2.286
H 2.214 0.789 0.201
C 1.486 2.226 -1.100
F 0.731 -2.165 2.049
H 2.459 2.693 -1.157
C -2.003 0.075 -0.045
N -1.086 0.990 -0.392
F -3.283 0.318 -0.196
C 1.341 1.143 -0.317
C 0.082 0.448 -0.114
F 2.118 -1.320 0.646
C 0.481 2.837 -1.908
C 0.890 -1.799 0.784
C -1.462 -1.070 0.471
N -0.244 3.397 -2.616
N -0.080 -0.818 0.419
F 0.785 -2.878 0.025
S -2.238 -2.542 0.965